Conformers of NS(=O)(=O)[C@@H]1CC[C@H](Cc2cccc(/C=C\c3cnnnc3)c2)O1 (computed, isolated molecules, atoms numbered as in the SMILES, hydrogens last, ±0.004 eV)

{"conformer": "1", "shape": "H25-N1-S2-O3 -174°; N1-S2-C5-C6 179°; C7-C8-C9-C10 -67°; C8-C9-C10-C11 74°; C13-C14-C15-C16 -154°; hydrogen bond N1-H···N19 1.94 Å", "energy_above_the_lowest_ev": 0.000}
{"conformer": "2", "shape": "H25-N1-S2-O3 -12°; N1-S2-C5-C6 46°; C7-C8-C9-C10 -61°; C8-C9-C10-C11 99°; C13-C14-C15-C16 46°", "energy_above_the_lowest_ev": 0.080}
{"conformer": "3", "shape": "H25-N1-S2-O3 -146°; N1-S2-C5-C6 -62°; C7-C8-C9-C10 -66°; C8-C9-C10-C11 -95°; C13-C14-C15-C16 99°; hydrogen bond N1-H···N19 2.06 Å", "energy_above_the_lowest_ev": 0.087}
{"conformer": "4", "shape": "H25-N1-S2-O3 2°; N1-S2-C5-C6 -75°; C7-C8-C9-C10 -53°; C8-C9-C10-C11 104°; C13-C14-C15-C16 -37°", "energy_above_the_lowest_ev": 0.127}
{"conformer": "5", "shape": "H25-N1-S2-O3 -44°; N1-S2-C5-C6 170°; C7-C8-C9-C10 62°; C8-C9-C10-C11 72°; C13-C14-C15-C16 -140°", "energy_above_the_lowest_ev": 0.141}